Geometry, computed (isolated molecules, Å, at the energy minimum)

16
C5H7NO2S
H 2.024 0.025 -0.037
S -1.673 -0.258 -0.234
H 0.277 -1.612 -0.581
C 1.029 -0.377 1.909
H -0.420 -2.001 2.060
O 1.567 -0.127 2.950
C -1.417 0.044 -1.993
C -0.020 -0.868 0.159
C 1.082 0.194 0.480
H -1.122 -0.875 -2.495
H -0.670 0.819 -2.148
H 0.122 2.088 1.168
H -2.370 0.376 -2.395
C 0.648 1.631 0.317
O 0.852 2.249 -0.699
N 0.092 -1.308 1.538

Structure: CS[C@@H]1NC(=O)[C@@H]1C=O

14
C4H6ClNOS
C 0.704 -0.254 -1.336
C 0.637 0.904 -0.287
H 1.211 1.781 -0.584
N -0.783 0.984 -0.602
H 0.025 -0.755 2.998
H -0.043 -1.524 1.402
S 1.074 0.625 1.431
Cl 1.373 -1.804 -0.876
C -0.157 -0.588 1.939
O -1.722 -0.704 -1.959
C -0.832 -0.123 -1.411
H -1.162 -0.196 1.810
H -1.506 1.598 -0.265
H 1.179 0.057 -2.262

Structure: CS[C@@H]1NC(=O)[C@@H]1Cl

22
C6H12N2OS
C -0.292 -0.895 0.001
H 1.672 -0.706 1.711
N 0.967 -0.237 -0.208
N -2.121 -0.361 0.838
H 2.323 0.134 -1.747
O -0.616 -1.002 2.532
C -1.606 -0.215 -0.516
H 0.634 0.051 -2.255
H -2.982 -0.048 1.256
C -0.850 2.383 0.194
H 0.161 2.037 0.383
C -0.947 -0.789 1.396
H 2.916 -0.271 0.523
C 1.379 -0.388 -1.597
H 2.154 -1.872 0.462
C 1.981 -0.806 0.674
S -1.581 1.461 -1.171
H -0.839 3.423 -0.126
H -1.459 2.296 1.090
H -0.268 -1.953 -0.313
H -2.146 -0.797 -1.262
H 1.520 -1.446 -1.864

Structure: CS[C@@H]1NC(=O)[C@@H]1N(C)C

18
C5H6F3NO2S
C 1.208 -2.253 0.209
S -0.326 -2.047 -0.714
C -0.302 -0.281 -1.025
F -1.358 1.158 2.490
H 1.125 -1.865 1.221
C -1.889 1.396 1.289
H 2.038 -1.782 -0.311
O -0.957 1.718 0.373
O 1.955 2.115 -0.711
H 1.284 0.052 -2.596
H -1.243 -0.051 -1.523
F -2.572 0.299 0.945
C 0.008 0.716 0.127
N 0.875 0.261 -1.700
H 1.387 -3.324 0.260
F -2.729 2.403 1.391
H 0.345 0.254 1.051
C 1.150 1.231 -0.775

Structure: CS[C@@H]1NC(=O)[C@H]1OC(F)(F)F

26
C10H10N2O3S
O -3.259 -0.598 -1.126
H 1.529 -3.063 -0.426
C 0.584 1.769 -1.430
H -1.315 0.794 -1.640
C -0.495 1.021 -0.974
N 2.768 2.822 -1.031
H 0.631 2.134 -2.444
H 2.432 1.857 1.416
O 2.751 3.199 -2.194
S 0.198 -2.473 1.411
C -1.431 -1.715 1.392
N -2.357 -2.179 0.370
C -0.529 0.560 0.343
C 1.619 2.043 -0.552
H 1.047 -1.360 -0.569
H -2.279 0.310 1.544
C 0.520 0.875 1.210
H -1.796 -1.850 2.410
H -2.727 -3.094 0.169
C -1.677 -0.263 0.837
C 0.708 -2.359 -0.313
H 0.496 0.525 2.232
H -0.106 -2.660 -0.969
O 3.670 3.046 -0.238
C 1.607 1.613 0.767
C -2.588 -0.955 -0.194

Structure: CS[C@@H]1NC(=O)[C@@H]1c1ccc([N+](=O)[O-])cc1

23
C9H10N2OS
C -0.163 0.428 -1.832
C 1.443 -0.253 -0.025
C -0.023 1.792 0.118
C -1.004 2.601 -0.448
H 2.370 -0.166 -0.595
S -0.522 -2.459 -0.084
N -1.571 2.368 -1.633
N 1.459 -1.530 1.623
C -1.600 -1.399 0.895
C 1.105 -1.767 0.232
O 2.095 0.646 2.263
H 1.535 -2.156 2.409
C 1.741 -0.199 1.485
H 0.131 -0.428 -2.421
H 0.399 2.034 1.083
C -1.140 1.294 -2.303
H -1.172 -1.233 1.881
H -2.534 -1.945 1.004
C 0.405 0.669 -0.583
H 1.784 -2.446 -0.284
H -1.602 1.119 -3.266
H -1.352 3.478 0.081
H -1.788 -0.449 0.402

Structure: CS[C@@H]1NC(=O)[C@@H]1c1ccncc1